## Calculated bond lengths and angles (isolated molecules, atoms numbered as in the SMILES, hydrogens last)

### CN[C@@]1(C)C[C@@H](CCC(=O)OC)C[C@@H]1NCc1cncc(Cl)n1

bond: length (Å)
C1-N2: 1.459
N2-C3: 1.468
C3-C4: 1.523
C3-C5: 1.540
C5-C6: 1.533
C6-C7: 1.523
C7-C8: 1.531
C8-C9: 1.504
C9=O10: 1.205
C9-O11: 1.345
O11-C12: 1.431
C6-C13: 1.545
C13-C14: 1.533
C14-N15: 1.456
N15-C16: 1.456
C16-C17: 1.509
C17:C18: 1.391
C18:N19: 1.336
N19:C20: 1.328
C20:C21: 1.395
C21-Cl22: 1.729
C21:N23: 1.314
C14-C3: 1.543
N23:C17: 1.341

angle: value (degrees)
C1-N2-C3: 114.9
N2-C3-C4: 109.9
N2-C3-C5: 114.2
N2-C3-C14: 109.5
C4-C3-C5: 110.9
C4-C3-C14: 111.1
C5-C3-C14: 100.9
C3-C5-C6: 105.3
C5-C6-C7: 113.6
C5-C6-C13: 104.7
C7-C6-C13: 113.1
C6-C7-C8: 113.0
C7-C8-C9: 111.5
C8-C9-O10: 125.6

### CN[C@@]1(C)C[C@@H](CCC(=O)OC)C[C@H]1NCc1cncc(Cl)n1

bond: length (Å)
C1-N2: 1.455
N2-C3: 1.461
C3-C4: 1.525
C3-C5: 1.545
C5-C6: 1.526
C6-C7: 1.521
C7-C8: 1.522
C8-C9: 1.507
C9=O10: 1.205
C9-O11: 1.344
O11-C12: 1.432
C6-C13: 1.527
C13-C14: 1.533
C14-N15: 1.460
N15-C16: 1.453
C16-C17: 1.510
C17:C18: 1.389
C18:N19: 1.337
N19:C20: 1.326
C20:C21: 1.397
C21-Cl22: 1.728
C21:N23: 1.314
C14-C3: 1.570
N23:C17: 1.342

angle: value (degrees)
C1-N2-C3: 115.0
N2-C3-C4: 109.1
N2-C3-C5: 114.9
N2-C3-C14: 109.8
C4-C3-C5: 109.9
C4-C3-C14: 108.8
C5-C3-C14: 104.0
C3-C5-C6: 104.9
C5-C6-C7: 114.9
C5-C6-C13: 101.9
C7-C6-C13: 113.0
C6-C7-C8: 113.4
C7-C8-C9: 112.6
C8-C9-O10: 125.4